## Electron affinities of radicals, calculated (gas phase, 298.15 K, from a machine-learned potential, ±0.7 kcal/mol)

| radical | anion | electron affinity (kcal/mol) |
| --- | --- | --- |
| CCC1CC1C=N[O] | CCC1CC1C=N[O-] | 36.5 |
| CCC1C[C](S(N)(=O)=O)C([N+](=O)[O-])CN1CSc1cnno1 | CCC1C[C-](S(N)(=O)=O)C([N+](=O)[O-])CN1CSc1cnno1 | 65.3 |
| CCC1CC(S([NH])(=O)=O)C([N+](=O)[O-])CN1CSc1cnno1 | CCC1CC(S([NH-])(=O)=O)C([N+](=O)[O-])CN1CSc1cnno1 | 91.7 |